Computed positions (Å) and forces (eV/Å, ±0.009), a distorted molecule. Atoms in the order of the SMILES, hydrogens last

**C=C/C=C(/CCl)C(=O)C(F)(F)F**

Energy above the relaxed shape: 1.818 eV

C1: at (-1.521, 0.237, -3.004); force (-0.026, 0.100, -0.055)
C2: at (-0.938, -0.248, -1.900); force (0.168, 0.006, 0.170)
C3: at (-0.642, 0.620, -0.778); force (-0.341, -0.287, -0.566)
C4: at (-0.053, 0.303, 0.395); force (0.191, 3.263, 0.655)
C5: at (0.178, 1.372, 1.416); force (-0.224, 0.859, -0.067)
Cl6: at (-0.988, 1.211, 2.772); force (0.013, 0.002, -0.058)
C7: at (0.475, -0.893, 0.771); force (-4.933, -10.900, -4.264)
O8: at (-0.178, -2.080, 0.263); force (3.206, 5.723, 2.462)
C9: at (1.638, -1.283, 1.553); force (1.302, 0.858, 1.066)
F10: at (1.420, -0.926, 2.820); force (0.251, -0.152, 0.567)
F11: at (2.038, -2.539, 1.537); force (-0.529, 0.484, -0.256)
F12: at (2.634, -0.520, 1.080); force (0.931, 0.051, 0.086)
H13: at (-1.744, -0.400, -3.846); force (0.000, -0.005, -0.002)
H14: at (-1.790, 1.282, -3.084); force (-0.029, 0.014, 0.001)
H15: at (-0.693, -1.296, -1.826); force (0.024, -0.009, 0.093)
H16: at (-0.907, 1.664, -0.921); force (-0.041, -0.040, 0.097)
H17: at (0.012, 2.352, 0.980); force (0.021, 0.054, 0.095)
H18: at (1.167, 1.339, 1.860); force (0.013, -0.023, -0.023)

Bond to hydrogen, length, relaxed length, force on H away from its neighbour:
C1–H13 1.079 1.079 0.005
C1–H14 1.082 1.082 0.021
C2–H15 1.079 1.079 0.021
C3–H16 1.087 1.087 -0.041
C5–H17 1.085 1.085 0.007
C5–H18 1.085 1.085 0.003